**Enthalpies of isomers (calculated, gas phase, 298.15 K)**

C4H5N3O (±0.8 kJ/mol):

isomer: ΔH relative to the lowest isomer listed (kJ/mol)
- O/N=C\c1c[nH]cn1: 0
- O/N=C/c1c[nH]cn1: 6

C9H17N3O (±1 kJ/mol):

- CC(=O)[C@@H]1NC[C@@H]1CN[C@H]1CCN1: 7
- CC(=O)[C@@H]1NC[C@H]1CN[C@@H]1CCN1: 0
- CC(=O)[C@@H]1NC[C@H]1CN[C@H]1CCN1: 11
- CC(=O)[C@@H]1NC[C@@H]1CN[C@@H]1CCN1: 5

C7H10O (±0.8 kJ/mol):

- C=C/C=C\C=C/CO: 14
- C=C/C=C/C=C\CO: 7
- C=C/C=C/C=C/CO: 0
- C=C/C=C\C=C\CO: 6

C4H13O2PSSi (±1.7 kJ/mol):

- CP(C)[SiH2]CS(C)(=O)=O: 17
- CP(C)[SiH2]OC[S@@](C)=O: 0

C8H16ClOP (±2 kJ/mol):

- CP(C)(=O)[C@@H]1CCC[C@@H](Cl)C1: 0
- CC(=O)CCC[C@@H](Cl)P(C)C: 168

C13H19FN6O4 (±1.4 kJ/mol):

- CC(=O)Nc1cnnc(F)c1OC[C@@H](C(C)(C)C#N)[C@@](N)(O)NO: 0
- CC(=O)Nc1cnnc(F)c1OC[C@@H](C(C)(C)C#N)[C@](N)(O)NO: 17

C13H20O2 (±1 kJ/mol):

- Cc1ccc(C[C@@H](O)[C@H](O)C(C)C)cc1: 0
- Cc1ccc(C[C@@H](O)[C@@H](O)C(C)C)cc1: 8

C17H15NO3S (±1.3 kJ/mol):

- CO[C@@H]1S[C@H](C#Cc2cc3ccccc3cn2)C[C@@H]1OC=O: 4
- CO[C@@H]1S[C@H](C#Cc2cc3ccccc3cn2)C[C@H]1OC=O: 0
- CO[C@@H]1S[C@@H](C#Cc2cc3ccccc3cn2)C[C@H]1OC=O: 4
- CO[C@@H]1S[C@@H](C#Cc2cc3ccccc3cn2)C[C@@H]1OC=O: 3